## Electron affinities of radicals (calculated, gas phase, 298.15 K, machine-learned potential, ±2 kJ/mol)

{"radical": "[C]#Cc1ccc2nc[nH]c2c1", "anion": "[C-]#Cc1ccc2nc[nH]c2c1", "electron_affinity_kj_per_mol": 302}
{"radical": "C#Cc1ccc2c(c1)[N]C=N2", "anion": "C#Cc1ccc2nc[n-]c2c1", "electron_affinity_kj_per_mol": 333}
{"radical": "[C]#Cc1nc2ccc(Br)cc2[nH]1", "anion": "[C-]#Cc1nc2ccc(Br)cc2[nH]1", "electron_affinity_kj_per_mol": 367}
{"radical": "C#CC1=Nc2ccc(Br)cc2[N]1", "anion": "C#Cc1nc2ccc(Br)cc2[n-]1", "electron_affinity_kj_per_mol": 348}
{"radical": "[C]#Cc1nc2ccc(C#N)cc2[nH]1", "anion": "[C-]#Cc1nc2ccc(C#N)cc2[nH]1", "electron_affinity_kj_per_mol": 393}
{"radical": "C#CC1=Nc2ccc(C#N)cc2[N]1", "anion": "C#Cc1nc2ccc(C#N)cc2[n-]1", "electron_affinity_kj_per_mol": 387}
{"radical": "[C]#Cc1nc2ccc(C(C)(C)C)cc2[nH]1", "anion": "[C-]#Cc1nc2ccc(C(C)(C)C)cc2[nH]1", "electron_affinity_kj_per_mol": 341}
{"radical": "C#CC1=Nc2ccc(C(C)(C)C)cc2[N]1", "anion": "C#Cc1nc2ccc(C(C)(C)C)cc2[n-]1", "electron_affinity_kj_per_mol": 317}